# Conformers, computed (gas phase, atoms numbered as in the SMILES, hydrogens last, ±0.1 kcal/mol)

## C[C@H]1CCC[C@H]1S

conformer: shape | relative energy (kcal/mol)
1: C5-C6-S7-H19 -55° | 0.00
2: C5-C6-S7-H19 54° | 0.30
3: C5-C6-S7-H19 -58° | 1.65

## N[C@]12NCC[C@H]1CC[C@H]2C=O

1: H12-N1-C2-N3 56°; C8-C9-C10-O11 151° | 0.00
2: H12-N1-C2-N3 65°; C8-C9-C10-O11 13° | 1.58
3: H12-N1-C2-N3 173°; C8-C9-C10-O11 -161° | 1.97
4: H12-N1-C2-N3 -53°; C8-C9-C10-O11 32°; hydrogen bond N3-H···O11 2.29 Å | 2.43
5: H12-N1-C2-N3 174°; C8-C9-C10-O11 0° | 2.44

## N[C@]12NCC[C@H]1CC[C@@H]2C=O

1: H12-N1-C2-N3 -62°; C8-C9-C10-O11 -5° | 0.00
2: H12-N1-C2-N3 -53°; C8-C9-C10-O11 -7° | 0.75
3: H12-N1-C2-N3 64°; C8-C9-C10-O11 -135°; hydrogen bond N1-H···O11 2.16 Å | 0.80
4: H12-N1-C2-N3 -162°; C8-C9-C10-O11 -12° | 1.00
5: H12-N1-C2-N3 62°; C8-C9-C10-O11 -7° | 1.85

## N[C@]12NCC[C@@H]1CC[C@@H]2C=O

1: H12-N1-C2-N3 -68°; C8-C9-C10-O11 -134°; hydrogen bond N1-H···O11 2.23 Å | 0.00
2: H12-N1-C2-N3 -56°; C8-C9-C10-O11 -20° | 1.62
3: H12-N1-C2-N3 65°; C8-C9-C10-O11 14° | 2.73

## Nc1ccc([C@H](Br)CC(F)F)cc1

1: H14-N1-C2-C3 26°; C4-C5-C6-Br7 -107°; C5-C6-C8-C9 -173°; C6-C8-C9-F10 61° | 0.00
2: H14-N1-C2-C3 26°; C4-C5-C6-Br7 -116°; C5-C6-C8-C9 -60°; C6-C8-C9-F10 -179° | 0.09
3: H14-N1-C2-C3 -156°; C4-C5-C6-Br7 -112°; C5-C6-C8-C9 -71°; C6-C8-C9-F10 -55° | 2.23
4: H14-N1-C2-C3 157°; C4-C5-C6-Br7 -107°; C5-C6-C8-C9 -66°; C6-C8-C9-F10 75° | 2.50
5: H14-N1-C2-C3 -26°; C4-C5-C6-Br7 -136°; C5-C6-C8-C9 63°; C6-C8-C9-F10 167° | 3.21

## C=C[C@H](O/C=C\C(C)(C)C)C(F)(F)F

1: C1-C2-C3-O4 -125°; C2-C3-O4-C5 72°; C3-O4-C5-C6 167°; C5-C6-C7-C8 -180°; C2-C3-C11-F12 59° | 0.00
2: C1-C2-C3-O4 2°; C2-C3-O4-C5 82°; C3-O4-C5-C6 -169°; C5-C6-C7-C8 118°; C2-C3-C11-F12 -57° | 0.55
3: C1-C2-C3-O4 -5°; C2-C3-O4-C5 149°; C3-O4-C5-C6 158°; C5-C6-C7-C8 -113°; C2-C3-C11-F12 -59° | 0.67
4: C1-C2-C3-O4 -125°; C2-C3-O4-C5 71°; C3-O4-C5-C6 -166°; C5-C6-C7-C8 -115°; C2-C3-C11-F12 59° | 0.84
5: C1-C2-C3-O4 -124°; C2-C3-O4-C5 74°; C3-O4-C5-C6 171°; C5-C6-C7-C8 -109°; C2-C3-C11-F12 -61° | 0.92